Reaction energies, calculated (gas phase, 298.15 K, ±3 kJ/mol)

reaction: type, heat of reaction (kJ/mol)
- CN(C)CC(=O)NCO + methane (C) -> CC(=O)NCO + trimethylamine (CN(C)C): exchange of groups with methane, 23